Conformers of O=C(CCO)C(=O)CC1CCC1 (calculated, gas phase, atoms numbered as in the SMILES, hydrogens last, ±0.004 eV):

| conformer | shape | energy above the lowest (eV) |
| --- | --- | --- |
| 1 | O1-C2-C3-C4 -5°; C2-C3-C4-O5 64°; C3-C4-O5-H17 -68°; O1-C2-C6-O7 176°; C2-C6-C8-C9 -178°; hydrogen bond O5-H···O1 2.20 Å | 0.000 |
| 2 | O1-C2-C3-C4 2°; C2-C3-C4-O5 -64°; C3-C4-O5-H17 69°; O1-C2-C6-O7 -171°; C2-C6-C8-C9 88°; hydrogen bond O5-H···O1 2.22 Å | 0.012 |
| 3 | O1-C2-C3-C4 -2°; C2-C3-C4-O5 64°; C3-C4-O5-H17 -70°; O1-C2-C6-O7 172°; C2-C6-C8-C9 -92°; hydrogen bond O5-H···O1 2.23 Å | 0.048 |
| 4 | O1-C2-C3-C4 117°; C2-C3-C4-O5 -50°; C3-C4-O5-H17 -61°; O1-C2-C6-O7 158°; C2-C6-C8-C9 -72° | 0.059 |
| 5 | O1-C2-C3-C4 -5°; C2-C3-C4-O5 64°; C3-C4-O5-H17 -68°; O1-C2-C6-O7 177°; C2-C6-C8-C9 -179°; hydrogen bond O5-H···O1 2.20 Å | 0.071 |